**Calculated isomers (isolated molecules, 298.15 K)**

C8H8O3 (±0.2 kcal/mol)

{"isomer": "O=CC/C(O)=C/c1ccco1", "enthalpy_above_the_lowest_of_these_kcal_per_mol": 0.0}
{"isomer": "O=CC/C(O)=C\\c1ccco1", "enthalpy_above_the_lowest_of_these_kcal_per_mol": 3.1}

C14H18BF2N5O2 (±0.3 kcal/mol)

{"isomer": "C#COB(O)[C@]1(C(F)F)[C@H](CCC)CCN[C@@H]1C#Cc1nnn[nH]1", "enthalpy_above_the_lowest_of_these_kcal_per_mol": 0.0}
{"isomer": "C#COB(O)[C@]1(C(F)F)[C@@H](CCC)CCN[C@@H]1C#Cc1nnn[nH]1", "enthalpy_above_the_lowest_of_these_kcal_per_mol": 4.4}
{"isomer": "C#COB(O)[C@]1(C(F)F)[C@@H](CCC)CCN[C@H]1C#Cc1nnn[nH]1", "enthalpy_above_the_lowest_of_these_kcal_per_mol": 6.1}
{"isomer": "C#COB(O)[C@]1(C(F)F)[C@H](CCC)CCN[C@H]1C#Cc1nnn[nH]1", "enthalpy_above_the_lowest_of_these_kcal_per_mol": 6.4}

C12H14F3N3OS (±0.9 kcal/mol)

{"isomer": "CSc1ccnc(NC(=O)[C@H]2C[C@H](C(F)(F)F)CN2)c1", "enthalpy_above_the_lowest_of_these_kcal_per_mol": 0.0}
{"isomer": "FC(F)(F)O[C@H]1C[C@H]2NCSC[C@]21Cc1cccnn1", "enthalpy_above_the_lowest_of_these_kcal_per_mol": 57.3}

C13H16N2O3 (±0.3 kcal/mol)

{"isomer": "NC(=O)[C@@H]1CC[C@@H](c2ccc([N+](=O)[O-])cc2)CC1", "enthalpy_above_the_lowest_of_these_kcal_per_mol": 0.0}
{"isomer": "NC(=O)[C@@H]1CC[C@H](c2ccc([N+](=O)[O-])cc2)CC1", "enthalpy_above_the_lowest_of_these_kcal_per_mol": 0.6}

C11H14ClNO (±0.6 kcal/mol)

{"isomer": "CC(C)(C)c1cc(Cl)cc(C(N)=O)c1", "enthalpy_above_the_lowest_of_these_kcal_per_mol": 0.0}
{"isomer": "CC(C)(C)c1ccc(C(N)=O)c(Cl)c1", "enthalpy_above_the_lowest_of_these_kcal_per_mol": 2.1}
{"isomer": "O[C@H](c1cccnc1)[C@H]1CC[C@@H](Cl)C1", "enthalpy_above_the_lowest_of_these_kcal_per_mol": 21.8}
{"isomer": "CC(=O)c1cc(Cl)cc(CN(C)C)c1", "enthalpy_above_the_lowest_of_these_kcal_per_mol": 29.0}
{"isomer": "CC(C)(C)c1ccc(Cl)c(/C=N/O)c1", "enthalpy_above_the_lowest_of_these_kcal_per_mol": 50.7}
{"isomer": "C#C[C@H]1C[C@H](OCC)[C@@H](C#N)C[C@@H]1Cl", "enthalpy_above_the_lowest_of_these_kcal_per_mol": 66.4}

C6H7FO2 (±0.19 kcal/mol)

{"isomer": "O=C(O)/C=C/C=C/CF", "enthalpy_above_the_lowest_of_these_kcal_per_mol": 0.0}
{"isomer": "O=C(O)/C=C\\C=C\\CF", "enthalpy_above_the_lowest_of_these_kcal_per_mol": 2.0}
{"isomer": "O=C(O)/C=C/C=C\\CF", "enthalpy_above_the_lowest_of_these_kcal_per_mol": 2.1}
{"isomer": "O=C(O)/C=C\\C=C/CF", "enthalpy_above_the_lowest_of_these_kcal_per_mol": 4.0}

C14H24S2 (±0.3 kcal/mol)

{"isomer": "C1C[C@H]2CCSCC[C@@H]2[C@@H]2CCSC[C@H]2C1", "enthalpy_above_the_lowest_of_these_kcal_per_mol": 0.0}
{"isomer": "C1C[C@H]2CCSCC[C@@H]2[C@H]2CCSC[C@@H]2C1", "enthalpy_above_the_lowest_of_these_kcal_per_mol": 0.4}
{"isomer": "C1C[C@H]2CCSCC[C@H]2[C@@H]2CCSC[C@H]2C1", "enthalpy_above_the_lowest_of_these_kcal_per_mol": 0.7}
{"isomer": "C1C[C@H]2CCSCC[C@@H]2[C@@H]2CCSC[C@@H]2C1", "enthalpy_above_the_lowest_of_these_kcal_per_mol": 2.8}

C9H15NO (±0.2 kcal/mol)

{"isomer": "C=C[C@H](O/C=C/CN)C(=C)C", "enthalpy_above_the_lowest_of_these_kcal_per_mol": 0.0}
{"isomer": "C=C[C@H](O/C=C\\CN)C(=C)C", "enthalpy_above_the_lowest_of_these_kcal_per_mol": 0.1}